Calculated positions (Å), relaxed positions (Å), forces (meV/Å, ±9) and work on the way back, half of force times distance (meV), a distorted molecule. Atoms in the order of the SMILES, hydrogens last

CC(C)(C)c1ccc([SiH3])o1

atom	x (Å)	y (Å)	z (Å)	x0 (Å)	y0 (Å)	z0 (Å)	Fx (meV/Å)	Fy (meV/Å)	Fz (meV/Å)	work (meV)
C1	-0.604	-2.302	1.030	-0.604	-2.302	1.030	7	18	-15	0
C2	0.222	-1.024	0.920	0.222	-1.024	0.920	-60	-72	-18	0
C3	0.159	-0.253	2.241	0.159	-0.253	2.241	34	20	4	0
C4	1.679	-1.377	0.603	1.679	-1.377	0.603	-1939	-2952	297	0
C5	-0.331	-0.173	-0.181	-0.331	-0.173	-0.181	33	-14	45	0
C6	-1.364	-0.317	-1.052	-1.364	-0.317	-1.052	-22	-15	-20	0
C7	-1.368	0.855	-1.871	-1.368	0.855	-1.871	-18	2	-19	0
C8	-0.338	1.641	-1.449	-0.338	1.641	-1.449	2	40	-27	0
Si9	0.282	3.289	-2.015	0.282	3.289	-2.015	-7	-5	7	0
O10	0.303	1.011	-0.406	0.303	1.011	-0.406	10	-30	15	0
H11	-0.204	-2.926	1.829	-0.204	-2.926	1.829	-3	-1	3	0
H12	-1.645	-2.078	1.262	-1.645	-2.078	1.262	-10	-6	1	0
H13	-0.569	-2.873	0.102	-0.569	-2.873	0.102	-5	6	13	0
H14	0.574	-0.862	3.045	0.574	-0.862	3.045	-4	3	-2	0
H15	-0.870	-0.002	2.494	-0.870	-0.002	2.494	-10	3	1	0
H16	0.732	0.671	2.178	0.732	0.671	2.178	-9	-11	6	0
H17	2.236	-0.549	0.516	2.284	-0.477	0.509	2068	3106	-318	163
H18	1.746	-1.935	-0.331	1.746	-1.935	-0.331	-38	-52	23	0
H19	2.093	-1.991	1.403	2.093	-1.991	1.403	-43	-45	-10	0
H20	-2.038	-1.153	-1.106	-2.038	-1.153	-1.106	2	4	2	0
H21	-2.046	1.087	-2.674	-2.046	1.087	-2.674	11	1	15	0
H22	1.685	3.201	-2.461	1.685	3.201	-2.461	-2	1	0	0
H23	-0.577	3.699	-3.140	-0.577	3.699	-3.140	3	1	3	0
H24	0.199	4.288	-0.932	0.199	4.288	-0.932	2	-3	-7	0

Sum of the work: 163 meV. Energy above the relaxed shape: 150 meV